Effects of one substituent, computed (isolated molecules, 298.15 K, from a machine-learned potential, ±2 kJ/mol):

Bond dissociation enthalpy

| substituent | molecule | product | bond dissociation enthalpy (kJ/mol) |
| --- | --- | --- | --- |
| hydroxymethyl | O=C(O)CCC(=O)C(=O)CCO | O=C(O)C[CH]C(=O)C(=O)CCO + [H] | 381.9 |
| methylsulfonyl | CS(=O)(=O)CC(=O)C(=O)CCC(=O)O | CS(=O)(=O)CC(=O)C(=O)[CH]CC(=O)O + [H] | 385.6 |
| H | CC(=O)C(=O)CCC(=O)O | CC(=O)C(=O)[CH]CC(=O)O + [H] | 386.9 |
| propargyl | C#CCCC(=O)C(=O)CCC(=O)O | C#CCCC(=O)C(=O)[CH]CC(=O)O + [H] | 387.2 |
| acetamido | CC(=O)NCC(=O)C(=O)CCC(=O)O | CC(=O)NCC(=O)C(=O)[CH]CC(=O)O + [H] | 387.3 |
| methyl | CCC(=O)C(=O)CCC(=O)O | CCC(=O)C(=O)[CH]CC(=O)O + [H] | 387.4 |

Proton affinity

| substituent | molecule | product | proton affinity (kJ/mol) |
| --- | --- | --- | --- |
| hydroxy | COCCC(=O)CO | COCCC(=[OH+])CO | 848.4 |
| 4-(trifluoromethyl)phenyl | COCCC(=O)Cc1ccc(C(F)(F)F)cc1 | COCCC(=[OH+])Cc1ccc(C(F)(F)F)cc1 | 852.9 |
| H | COCCC(C)=O | COCCC(C)=[OH+] | 883.8 |
| methyl | CCC(=O)CCOC | CCC(=[OH+])CCOC | 884.9 |
| propynyl | CC#CCC(=O)CCOC | CC#CCC(=[OH+])CCOC | 886.4 |
| hydroxymethyl | COCCC(=O)CCO | COCCC(=[OH+])CCO | 889.5 |
| oxiranyl | COCCC(=O)CC1CO1 | COCCC(=[OH+])CC1CO1 | 891.0 |
| 4-methylphenyl | COCCC(=O)Cc1ccc(C)cc1 | COCCC(=[OH+])Cc1ccc(C)cc1 | 904.9 |